Bonds broken and formed, computed (isolated molecules, 298.15 K, bond dissociation enthalpies in kcal/mol, ±0.5 kcal/mol)

CC1CCCCC1C(=O)O + chlorine, ClCl -> hydrogen chloride, Cl + CC1CCCC(Cl)C1C(=O)O: ΔH -31.4 kcal/mol
  broken: H-C in CC1CCCCC1C(=O)O 100.2, Cl-Cl in chlorine, ClCl 57.8
  formed: H-Cl in hydrogen chloride, Cl 103.0, C-Cl in CC1CCCC(Cl)C1C(=O)O 86.4

CC1CCCCC1CN + hydrogen peroxide, OO -> NCC1CCCCC1CO + water, O: ΔH -64.5 kcal/mol
  broken: C-H in CC1CCCCC1CN 101.6, O-O in hydrogen peroxide, OO 50.1
  formed: C-O in NCC1CCCCC1CO 97.6, H-O in water, O 118.6